**Enthalpies of isomers, computed (isolated molecules, 298.15 K)**

C12H23N2OP (±0.011 eV):

{"isomer": "CP(C)[C@H]1CCCCC[C@H](/C=N\\[C@@H]2CO2)N1", "enthalpy_above_the_lowest_of_these_ev": 0.306}
{"isomer": "CP(C)[C@H]1CCCCC[C@H](/C=N/[C@@H]2CO2)N1", "enthalpy_above_the_lowest_of_these_ev": 0.000}
{"isomer": "CP(C)[C@H]1CCCCC[C@H](/C=N\\[C@H]2CO2)N1", "enthalpy_above_the_lowest_of_these_ev": 0.325}
{"isomer": "CP(C)[C@H]1CCCCC[C@H](/C=N/[C@H]2CO2)N1", "enthalpy_above_the_lowest_of_these_ev": 0.098}

C7H14N2O5S (±0.011 eV):

{"isomer": "COC(=O)[C@H]1C[C@@](O)(S(N)(=O)=O)CCN1", "enthalpy_above_the_lowest_of_these_ev": 0.021}
{"isomer": "COC(=O)[C@H]1C[C@](O)(S(N)(=O)=O)CCN1", "enthalpy_above_the_lowest_of_these_ev": 0.000}

C9H21NOSi (±0.02 eV):

{"isomer": "C[Si](C)(C)NC1(CO)CCCC1", "enthalpy_above_the_lowest_of_these_ev": 0.000}
{"isomer": "CC(C)CC(=N)OC[Si](C)(C)C", "enthalpy_above_the_lowest_of_these_ev": 0.800}
{"isomer": "COCCN(C)/C=C/[Si](C)(C)C", "enthalpy_above_the_lowest_of_these_ev": 1.919}
{"isomer": "CC(=O)C[C@H](CN)C[Si](C)(C)C", "enthalpy_above_the_lowest_of_these_ev": 0.532}
{"isomer": "CCCC(=O)N(C)C[Si](C)(C)C", "enthalpy_above_the_lowest_of_these_ev": 0.396}
{"isomer": "CC(=O)CC[C@H](CN)[Si](C)(C)C", "enthalpy_above_the_lowest_of_these_ev": 0.659}

C11H15NO2S (±0.03 eV):

{"isomer": "O=S(=O)(NC1CCCC1)c1ccccc1", "enthalpy_above_the_lowest_of_these_ev": 0.521}
{"isomer": "O=C(O)c1csc(NCC2CCCC2)c1", "enthalpy_above_the_lowest_of_these_ev": 0.000}
{"isomer": "O=Cc1nc(CSC2CCCCC2)co1", "enthalpy_above_the_lowest_of_these_ev": 0.832}
{"isomer": "COc1cc(C)ccc1NC(=O)CSC", "enthalpy_above_the_lowest_of_these_ev": 0.127}
{"isomer": "CN1CCCc2c1cccc2S(C)(=O)=O", "enthalpy_above_the_lowest_of_these_ev": 0.699}
{"isomer": "O=S(=O)(c1ccccc1)[C@H]1CCCCN1", "enthalpy_above_the_lowest_of_these_ev": 0.616}